## Computed geometry (gas phase, Å, at the energy minimum)

### Cl[C@H]1O[C@H]1Br, C2H2BrClO

7
Cl[C@H]1O[C@H]1Br C2H2BrClO
C 0.168 0.715 -0.041
C -0.343 -0.637 -0.240
Br 1.596 1.077 1.156
H 0.121 1.458 -0.824
Cl 0.314 -1.996 0.617
O -1.067 0.316 0.510
H -0.789 -0.933 -1.178

Rotational constants (GHz): 4.887, 1.533, 1.238

### Cl[C@H]1O[C@@H]1C1CC1, C5H7ClO

14
Cl[C@H]1O[C@@H]1C1CC1 C5H7ClO
C -0.384 1.735 -0.771
C 0.928 -0.453 1.085
H -1.080 -1.366 1.214
H 1.045 -1.141 -1.015
H 0.578 0.420 1.616
O -1.320 1.100 0.050
Cl -1.021 2.818 -1.992
C -0.080 -1.542 0.847
C -0.568 0.295 -0.886
H 0.477 2.161 -0.275
C 0.384 -0.680 -0.294
H -1.166 -0.048 -1.723
H 1.952 -0.734 1.271
H 0.254 -2.567 0.875

Rotational constants (GHz): 7.849, 1.057, 1.050

### Cl[C@H]1O[C@@H]1C1CCC1, C6H9ClO

17
Cl[C@H]1O[C@@H]1C1CCC1 C6H9ClO
H -1.469 0.990 0.876
H 1.378 1.585 1.842
H -1.213 -2.036 0.102
C 0.185 -0.367 0.476
H 0.846 -0.989 1.083
Cl -0.844 -2.937 -2.607
C -0.549 0.668 1.362
H 0.469 -0.990 -2.300
H 0.352 2.697 0.917
C -0.378 -1.447 -1.808
H 2.020 0.646 -0.387
C 0.606 1.652 1.078
H 0.450 1.168 -1.046
O -1.413 -0.589 -1.431
C -0.650 -1.251 -0.391
C 0.968 0.803 -0.160
H -0.757 0.398 2.394

Rotational constants (GHz): 5.850, 0.787, 0.765

### ClC[C@H]1O[C@@H]1C1CCC1, C7H11ClO

20
ClC[C@H]1O[C@@H]1C1CCC1 C7H11ClO
H -1.500 0.776 -0.748
C -0.908 0.621 1.832
C 1.573 -2.109 -1.753
H -0.540 0.725 2.851
C 0.577 -0.736 0.180
H -1.557 -0.251 1.766
H -2.640 1.911 1.154
C 0.644 -1.054 -1.242
H 1.228 -1.301 0.843
H -1.143 2.777 1.544
O -0.432 -1.551 -0.443
C 0.129 0.597 0.683
H 1.160 -2.622 -2.616
H 1.007 1.190 0.948
H 0.361 -0.287 -1.955
C -1.555 1.848 1.155
H 1.801 -2.828 -0.973
Cl 3.106 -1.354 -2.272
C -0.859 1.432 -0.160
H -0.450 2.214 -0.795

Rotational constants (GHz): 3.602, 0.599, 0.568

### ClC[C@H]1O[C@H]1Cl, C3H4Cl2O

10
ClC[C@H]1O[C@H]1Cl C3H4Cl2O
O 1.243 -0.946 -0.272
H 1.123 0.873 0.835
C 0.748 0.029 -1.146
Cl -0.530 -0.457 -2.238
H -1.377 -0.844 0.278
C 0.513 0.166 0.286
H -0.665 -0.609 1.892
H 1.485 0.629 -1.659
Cl -1.736 1.331 1.116
C -0.803 -0.173 0.908

Rotational constants (GHz): 3.834, 1.427, 1.137

### ClC[C@H]1O[C@H]1c1ccccc1, C9H9ClO

20
ClC[C@H]1O[C@H]1c1ccccc1 C9H9ClO
H -3.346 -1.027 0.467
H -2.456 -1.228 2.768
H -1.806 -0.663 -1.427
C -0.414 -0.968 2.161
H 2.212 2.646 -0.657
H 1.750 1.116 -2.655
C -0.043 -0.646 -0.200
H -0.020 -1.059 3.163
Cl 0.028 3.088 -1.400
H 1.522 -0.691 1.255
C -1.782 -1.064 1.939
C -2.283 -0.953 0.645
C 1.503 0.872 -1.627
C 1.309 2.046 -0.722
H 0.681 -1.060 -2.217
C -1.416 -0.749 -0.421
O 2.249 -0.215 -1.079
H 0.995 1.736 0.269
C 0.861 -0.422 -1.358
C 0.456 -0.759 1.095

Rotational constants (GHz): 1.499, 0.644, 0.544